## Isomers, computed (isolated molecules, 298.15 K, ±0.4 kcal/mol)

### C6H9N3O2

| isomer | ΔH relative to the lowest isomer listed (kcal/mol) |
| --- | --- |
| CC(=O)Oc1c[nH]c(CN)n1 | 8.3 |
| CC(=O)Nc1nc(CO)c[nH]1 | 0.0 |
| CC(C)c1nc([N+](=O)[O-])c[nH]1 | 72.3 |
| COC(=O)c1nc(CN)c[nH]1 | 10.8 |
| CC(=O)Oc1nc(CN)c[nH]1 | 9.3 |

### C11H20BBrN2O5

| isomer | ΔH relative to the lowest isomer listed (kcal/mol) |
| --- | --- |
| CC[C@H]1[C@@H](/C(=N/O)OCCB(O)O)[C@H](Br)C[C@@H]1C(N)=O | 4.3 |
| CC[C@H]1[C@@H](/C(=N\O)OCCB(O)O)[C@H](Br)C[C@@H]1C(N)=O | 1.2 |
| CC[C@H]1[C@@H](/C(=N/O)OCCB(O)O)[C@H](Br)C[C@H]1C(N)=O | 3.9 |
| CC[C@H]1[C@@H](/C(=N\O)OCCB(O)O)[C@H](Br)C[C@H]1C(N)=O | 0.0 |

### C6H13Cl

| isomer | ΔH relative to the lowest isomer listed (kcal/mol) |
| --- | --- |
| CC[C@H](Cl)C(C)C | 0.0 |
| CCCCCCCl | 4.3 |

### C6H10BrClO2

| isomer | ΔH relative to the lowest isomer listed (kcal/mol) |
| --- | --- |
| COC(=O)CC[C@H](Br)CCl | 10.4 |
| O=C(O)CCC[C@H](Br)CCl | 0.0 |